## Calculated bond lengths and angles of C#Cc1ccc(N(C)C)nn1 (gas phase, atoms numbered as in the SMILES, hydrogens last)

bond: length (Å)
C1#C2: 1.206
C2-C3: 1.431
C3:C4: 1.404
C4:C5: 1.367
C5:C6: 1.412
C6-N7: 1.366
N7-C8: 1.453
N7-C9: 1.447
C6:N10: 1.343
N10:N11: 1.325
N11:C3: 1.334

angle: value (degrees)
C1-C2-C3: 177.8
C2-C3-C4: 120.8
C2-C3-N11: 117.1
C4-C3-N11: 122.1
C3-C4-C5: 118.3
C4-C5-C6: 117.2
C5-C6-N7: 122.1
C5-C6-N10: 121.6
N7-C6-N10: 116.3
C6-N7-C8: 118.5
C6-N7-C9: 119.0
C8-N7-C9: 117.2
C6-N10-N11: 120.7
N10-N11-C3: 120.1